Proton affinities (calculated, gas phase, 298.15 K, machine-learned potential, ±0.5 kcal/mol)

COCC1CC=CC(=O)C1

ion formed: atom | proton affinity (kcal/mol)
COCC1CC=CC(=[OH+])C1: O | 210.7
C[OH+]CC1CC=CC(=O)C1: O | 196.4

CP(C)C1CC=CC(=O)C1

C[PH+](C)C1CC=CC(=O)C1: P | 226.4
CP(C)C1CC=CC(=[OH+])C1: O | 207.3

CS(=O)(=O)C1CC=CC(=O)C1

CS(=O)(=O)C1CC=CC(=[OH+])C1: O | 201.7
CS(=O)(=[OH+])C1CC=CC(=O)C1: O | 191.0